Conformers of CCOC(=O)[C@@]1(F)C[C@@H](NS(=O)(=O)[C@H]2C[C@H]2S(C)(=O)=O)[C@@H](S)[C@H]1F, calculated (isolated molecules, atoms numbered as in the SMILES, hydrogens last, from a machine-learned potential, ±0.004 eV):

conformer: shape | energy above the lowest (eV)
- 1: C1-C2-O3-C4 -83°; C2-O3-C4-O5 -1°; O3-C4-C6-F7 54°; C8-C9-N10-S11 -126°; C9-N10-S11-O12 -24°; hydrogen bond N10-H···O19 2.00 Å | 0.000
- 2: C1-C2-O3-C4 -83°; C2-O3-C4-O5 -3°; O3-C4-C6-F7 16°; C8-C9-N10-S11 -142°; C9-N10-S11-O12 -3° | 0.062
- 3: C1-C2-O3-C4 82°; C2-O3-C4-O5 2°; O3-C4-C6-F7 61°; C8-C9-N10-S11 -121°; C9-N10-S11-O12 -26°; hydrogen bond N10-H···O19 2.02 Å | 0.087